Tautomers (computed, isolated molecules, 298.15 K, ±1.7 kJ/mol)

tautomer A: tautomer B; ΔH (A to B) (kJ/mol); ΔG (A to B) (kJ/mol)
CC(=O)C=COC(C)=O: C=C(O)C=COC(C)=O; 45.4; 47.4
CC(=O)C=COC(C)=O: C=C(O)OC=CC(C)=O; 108.6; 109.9
CC(=O)C=COC(C)=O: C=C(O)C=COC(=C)O; 157.3; 162.0